Weakest bonds of unstable molecules, calculated (gas phase, 298.15 K, machine-learned potential, ±0.5 kcal/mol)

molecule: weakest bond | bond dissociation enthalpy (kcal/mol)
- COCc1cccc(OOC)c1: O-O | 17.5